Computed bonds broken and formed (isolated molecules, 298.15 K, bond dissociation enthalpies in kJ/mol, from a machine-learned potential, ±2 kJ/mol)

O=C(O)C1CCCC(Br)N1 + Cl (hydrogen chloride) → ClC1CCCC(Br)N1 + O=CO (formic acid); broken C-C in O=C(O)C1CCCC(Br)N1 361, Cl-H in Cl (hydrogen chloride) 431; formed C-Cl in ClC1CCCC(Br)N1 333, C-H in O=CO (formic acid) 412; ΔH 792 - 745 = 47 kJ/mol

O=C(O)C1CCCC(CO)N1 + ClCl (chlorine) → O=C(O)C1CCCC(Cl)N1 + OCCl; broken C-C in O=C(O)C1CCCC(CO)N1 342, Cl-Cl in ClCl (chlorine) 242; formed C-Cl in O=C(O)C1CCCC(Cl)N1 350, C-Cl in OCCl 348; ΔH 584 - 698 = -114 kJ/mol